Geometry, computed (gas phase, Å, at the energy minimum):

C=C/C=C/N(C)CC(C)=O, C8H13NO

Rotational constants (GHz): 1.511, 0.914, 0.657

23
C=C/C=C/N(C)CC(C)=O C8H13NO
C -0.212 -2.874 2.438
C 0.588 -2.044 1.757
C 0.146 -1.174 0.685
C 1.004 -0.352 0.049
N 0.695 0.584 -0.923
C 1.737 0.848 -1.899
C -0.648 0.548 -1.450
C -1.709 1.062 -0.483
C -1.299 2.119 0.502
O -2.842 0.644 -0.563
H 0.175 -3.503 3.225
H -1.269 -2.939 2.218
H 1.643 -2.005 2.007
H -0.904 -1.204 0.422
H 2.051 -0.359 0.328
H 2.695 0.920 -1.390
H 1.539 1.797 -2.395
H 1.806 0.062 -2.660
H -0.950 -0.452 -1.781
H -0.689 1.211 -2.317
H -2.181 2.496 1.011
H -0.605 1.687 1.222
H -0.771 2.927 -0.003

C=C/C=C\N(C)CC(C)=O, C8H13NO

Rotational constants (GHz): 2.674, 0.655, 0.625

23
C=C/C=C\N(C)CC(C)=O C8H13NO
C -0.191 -3.610 0.930
C -0.133 -2.272 0.863
C -1.141 -1.476 0.188
C -1.257 -0.138 0.022
N -0.541 0.915 0.546
C 0.523 0.720 1.503
C -0.464 2.137 -0.221
C 0.738 2.196 -1.165
C 0.993 0.987 -2.025
O 1.439 3.182 -1.201
H 0.583 -4.181 1.421
H -1.016 -4.158 0.493
H 0.718 -1.781 1.312
H -1.931 -2.049 -0.283
H -2.074 0.204 -0.603
H 0.764 1.683 1.949
H 1.439 0.313 1.059
H 0.187 0.047 2.288
H -0.396 2.998 0.444
H -1.372 2.233 -0.821
H 1.167 0.107 -1.405
H 0.113 0.768 -2.631
H 1.851 1.172 -2.663

C=CC[C@H]1CCC=C[C@@H]1OC(C)=O, C11H16O2

Rotational constants (GHz): 1.007, 0.549, 0.387

29
C=CC[C@H]1CCC=C[C@@H]1OC(C)=O C11H16O2
C -0.428 3.954 -0.502
C 0.084 2.784 -0.881
C -0.574 1.457 -0.672
C 0.252 0.525 0.217
C 0.327 1.015 1.659
C 1.290 0.165 2.479
C 1.068 -1.299 2.241
C 0.332 -1.770 1.233
C -0.317 -0.883 0.213
O -0.081 -1.424 -1.110
C -0.893 -2.425 -1.494
C -0.521 -2.920 -2.861
O -1.784 -2.865 -0.814
H -1.390 4.009 -0.010
H 0.096 4.882 -0.676
H 1.054 2.766 -1.370
H -1.561 1.601 -0.224
H -0.722 0.970 -1.639
H 1.270 0.462 -0.185
H -0.673 0.959 2.100
H 0.626 2.063 1.678
H 2.324 0.419 2.225
H 1.178 0.384 3.542
H 1.525 -1.998 2.931
H 0.170 -2.834 1.118
H -1.398 -0.860 0.367
H -0.338 -2.086 -3.533
H -1.314 -3.554 -3.241
H 0.400 -3.497 -2.787

CONC(=O)NOC(C)=O, C4H8N2O4

Rotational constants (GHz): 3.021, 0.739, 0.691

18
CONC(=O)NOC(C)=O C4H8N2O4
C -3.010 0.156 1.507
O -2.082 -0.701 0.845
N -1.957 -0.280 -0.492
C -0.676 0.141 -0.842
O -0.313 0.201 -1.988
N 0.052 0.605 0.260
O 1.380 0.870 -0.088
C 2.117 -0.270 -0.295
C 3.458 0.089 -0.847
O 1.698 -1.365 -0.053
H -3.053 -0.202 2.532
H -2.662 1.187 1.480
H -3.993 0.083 1.044
H -2.285 -1.009 -1.112
H 0.011 -0.042 1.040
H 3.340 0.279 -1.912
H 4.140 -0.739 -0.698
H 3.835 0.995 -0.381